# Bond lengths and angles, computed (isolated molecules, atoms numbered as in the SMILES, hydrogens last)

## CCCOC(=O)OCc1ccc(F)cc1

bond     length (Å)
C1-C2    1.522
C2-C3    1.514
C3-O4    1.442
O4-C5    1.329
C5=O6    1.205
C5-O7    1.334
O7-C8    1.444
C8-C9    1.499
C9:C10   1.395
C10:C11  1.389
C11:C12  1.384
C12-F13  1.343
C12:C14  1.382
C14:C15  1.390
C15:C9   1.394
C1-H16   1.088
C1-H17   1.090
C1-H18   1.089
C2-H19   1.092
C2-H20   1.090
C3-H21   1.087
C3-H22   1.088
C8-H23   1.087
C8-H24   1.086
C10-H25  1.082
C11-H26  1.080
C14-H27  1.080
C15-H28  1.081

angle        value (degrees)
C1-C2-C3     112.8
C2-C3-O4     111.5
C3-O4-C5     114.9
O4-C5-O6     126.3
O4-C5-O7     107.9
O6-C5-O7     125.8
C5-O7-C8     114.6
O7-C8-C9     111.4
C8-C9-C10    119.9
C8-C9-C15    120.8
C10-C9-C15   119.2
C9-C10-C11   120.9
C10-C11-C12  118.2
C11-C12-F13  118.7

## CCCOC(=O)OCc1ccc(N)cc1

bond     length (Å)
C1-C2    1.522
C2-C3    1.514
C3-O4    1.440
O4-C5    1.331
C5=O6    1.205
C5-O7    1.331
O7-C8    1.448
C8-C9    1.496
C9:C10   1.394
C10:C11  1.386
C11:C12  1.397
C12-N13  1.395
C12:C14  1.396
C14:C15  1.387
C15:C9   1.394
C1-H16   1.091
C1-H17   1.088
C1-H18   1.089
C2-H19   1.092
C2-H20   1.090
C3-H21   1.088
C3-H22   1.088
C8-H23   1.087
C8-H24   1.086
C10-H25  1.083
C11-H26  1.082
N13-H27  1.006
N13-H28  1.006
C14-H29  1.082
C15-H30  1.081

angle        value (degrees)
C1-C2-C3     112.8
C2-C3-O4     111.6
C3-O4-C5     114.9
O4-C5-O6     126.0
O4-C5-O7     107.9
O6-C5-O7     126.1
C5-O7-C8     114.7
O7-C8-C9     111.7
C8-C9-C10    120.3
C8-C9-C15    121.3
C10-C9-C15   118.4
C9-C10-C11   121.2
C10-C11-C12  120.3
C11-C12-N13  120.5

## CCOC(=O)OCB(O)O

bond     length (Å)
C1-C2    1.506
C2-O3    1.442
O3-C4    1.324
C4=O5    1.214
C4-O6    1.319
O6-C7    1.455
C7-B8    1.594
B8-O9    1.360
B8-O10   1.353
C1-H11   1.088
C1-H12   1.088
C1-H13   1.088
C2-H14   1.088
C2-H15   1.088
C7-H16   1.092
C7-H17   1.085
O9-H18   0.960
O10-H19  0.967

angle      value (degrees)
C1-C2-O3   106.8
C2-O3-C4   114.7
O3-C4-O5   125.0
O3-C4-O6   108.8
O5-C4-O6   126.2
C4-O6-C7   116.4
O6-C7-B8   114.6
C7-B8-O9   116.5
C7-B8-O10  123.5
O9-B8-O10  120.0

## CCOC(=O)OCC1CCC1

bond     length (Å)
C1-C2    1.510
C2-O3    1.440
O3-C4    1.332
C4=O5    1.204
C4-O6    1.330
O6-C7    1.438
C7-C8    1.504
C8-C9    1.545
C9-C10   1.545
C10-C11  1.545
C11-C8   1.545
C1-H12   1.087
C1-H13   1.088
C1-H14   1.089
C2-H15   1.087
C2-H16   1.086
C7-H17   1.090
C7-H18   1.090
C8-H19   1.092
C9-H20   1.088
C9-H21   1.088
C10-H22  1.087
C10-H23  1.089
C11-H24  1.088
C11-H25  1.089

angle       value (degrees)
C1-C2-O3    111.2
C2-O3-C4    114.8
O3-C4-O5    126.2
O3-C4-O6    108.0
O5-C4-O6    125.8
C4-O6-C7    114.4
O6-C7-C8    107.9
C7-C8-C9    119.7
C7-C8-C11   119.7
C9-C8-C11   88.3
C8-C9-C10   88.0
C9-C10-C11  88.4
C10-C11-C8  88.0

## CCOC(=O)OC[C@@H]1CO1

bond    length (Å)
C1-C2   1.506
C2-O3   1.440
O3-C4   1.328
C4=O5   1.203
C4-O6   1.336
O6-C7   1.435
C7-C8   1.500
C8-C9   1.460
C9-O10  1.434
O10-C8  1.425
C1-H11  1.088
C1-H12  1.088
C1-H13  1.089
C2-H14  1.088
C2-H15  1.088
C7-H16  1.087
C7-H17  1.087
C8-H18  1.084
C9-H19  1.081
C9-H20  1.082

angle      value (degrees)
C1-C2-O3   106.9
C2-O3-C4   114.3
O3-C4-O5   126.0
O3-C4-O6   107.8
O5-C4-O6   126.2
C4-O6-C7   115.1
O6-C7-C8   110.5
C7-C8-C9   120.7
C7-C8-O10  114.0
C9-C8-O10  59.6
C8-C9-O10  59.0
C9-O10-C8  61.4